## Calculated heats of reaction (isolated molecules, 298.15 K, machine-learned potential, ±0.04 eV)

reaction: type; ΔH (eV); Gibbs energy of reaction (eV)
COC(=O)c1cccc2cc(O)[nH]c12 + chlorine, ClCl → O=C(OCCl)c1cccc2cc(O)[nH]c12 + hydrogen chloride, Cl: chlorination of a saturated carbon; -1.223; -1.182